Enthalpies of isomers of C7H8N2O3S (computed, isolated molecules, 298.15 K, ±2 kJ/mol):

isomer,relative enthalpy (kJ/mol)
CC(=O)NCOC(=O)c1cncs1,0.0
NC(=O)c1ccccc1S(N)(=O)=O,11.4
NC(=O)c1cccc(S(N)(=O)=O)c1,11.7
NC(=O)c1ccc(S(N)(=O)=O)cc1,14.0
NS(=O)(=O)c1ccccc1/C=N/O,228.8
O=S(=O)(N/C=N\O)c1ccccc1,233.4
CS(=O)(=O)c1ccc(/C=N/O)cn1,263.1
O=C[C@H]1OCC[C@@H]1Oc1cnns1,283.5